Tautomeric equilibria (computed, isolated molecules, 298.15 K, machine-learned potential, ±0.6 kcal/mol)

tautomer A: tautomer B; ΔH (A to B) (kcal/mol); ΔG (A to B) (kcal/mol)
CSC(O)C(=O)OCc1ccccc1: CSC(=O)C(O)OCc1ccccc1; 5.6; 5.5
CSC(O)C(=O)OCc1ccccc1: CSC(O)=C(O)OCc1ccccc1; 22.6; 22.8
CS(=O)(=O)C1CCC(Br)C(C(=O)O)C1: CS(=O)(=O)C1CCC(Br)C(=C(O)O)C1; 21.8; 22.5
CC(=O)OC1NC1C(C)C: C=C(O)OC1NC1C(C)C; 25.1; 26.0
COC(=O)Cc1ccc(OC)cc1: COC(O)=Cc1ccc(OC)cc1; 22.2; 22.5
O=C(NC1CCCCO1)C1CCCCN1: OC(NC1CCCCO1)=C1CCCCN1; 24.1; 24.0
O=C(NC1CCCCO1)C1CCCCN1: OC(=NC1CCCCO1)C1CCCCN1; 13.6; 14.0
CSCNC[N+](=O)[O-]: CSCNC=[N+]([O-])O; 11.5; 11.3